## Computed vibrations (gas phase, harmonic)

### C=CO[C@@H](/C=C\C#N)C(=C)C, C9H11NO

Harmonic vibrations (cm^-1): 32, 66, 79, 116, 151, 162, 188, 197, 278, 300, 340, 372, 413, 500, 534, 591, 626, 680, 714, 725, 759, 847, 850, 930, 934, 964, 983, 989, 992, 1035, 1052, 1071, 1121, 1223, 1240, 1308, 1316, 1339, 1361, 1415, 1418, 1448, 1458, 1487, 1498, 1674, 1682, 1704, 2274, 3037, 3044, 3101, 3135, 3142, 3183, 3189, 3209, 3215, 3234, 3280
Zero-point energy: 111.8 kcal/mol
Entropy at 298.15 K (vibrations below 60 cm^-1 counted as 60): 450.3 J/(mol K)
Rotational constants (GHz): 1.521, 0.763, 0.721

### C=CO[C@@H](/C=C\C#N)C(=O)O, C7H7NO3

Harmonic vibrations (cm^-1): 33, 46, 79, 112, 147, 160, 187, 290, 315, 355, 375, 457, 543, 592, 620, 652, 697, 711, 743, 776, 849, 906, 947, 972, 987, 997, 1077, 1126, 1156, 1228, 1249, 1297, 1340, 1359, 1397, 1424, 1453, 1681, 1685, 1840, 2277, 3063, 3178, 3195, 3214, 3224, 3271, 3766
Zero-point energy: 83.0 kcal/mol
Entropy at 298.15 K (vibrations below 60 cm^-1 counted as 60): 437.9 J/(mol K)
Rotational constants (GHz): 1.568, 0.782, 0.718